Distorted molecules, calculated positions (Å) and forces (eV/Å, ±0.009). Atoms in the order of the SMILES, hydrogens last

# C=CN(C)COC

Energy above the relaxed shape: 0.167 eV

atom x y z Fx Fy Fz
C1 -1.361 0.847 -1.752 0.089 0.162 -0.008
C2 -0.167 0.723 -1.154 1.508 1.950 0.141
N3 0.365 -0.431 -0.616 0.115 0.140 0.007
C4 -0.469 -1.609 -0.568 0.001 -0.012 -0.020
C5 1.416 -0.342 0.349 0.020 -0.017 0.023
O6 0.992 -0.339 1.695 0.006 -0.010 -0.002
C7 0.247 0.814 2.030 -0.040 -0.005 0.012
H8 -2.062 0.032 -1.835 0.001 -0.034 0.013
H9 -1.633 1.797 -2.184 -0.008 -0.023 0.007
H10 0.564 1.662 -1.083 -1.686 -2.186 -0.165
H11 -0.802 -1.867 -1.573 -0.004 0.001 0.003
H12 0.112 -2.434 -0.164 -0.008 0.018 -0.004
H13 -1.351 -1.464 0.063 -0.008 0.005 0.007
H14 2.061 -1.215 0.268 -0.012 0.003 0.003
H15 1.991 0.565 0.133 -0.006 -0.007 -0.006
H16 0.043 0.762 3.096 0.007 -0.004 -0.011
H17 0.817 1.723 1.818 0.010 0.012 -0.004
H18 -0.697 0.858 1.483 0.014 0.006 0.004

# CC(=O)Cc1cccc(-c2ccc(Cl)cc2)c1

Energy above the relaxed shape: 4.940 eV

atom x y z Fx Fy Fz
C1 2.592 -3.205 -0.725 -0.973 -3.387 5.693
C2 1.353 -2.861 -1.372 -2.233 -4.590 10.721
O3 1.250 -2.571 -2.426 -0.952 3.795 -11.769
C4 -0.038 -3.038 -0.472 2.033 2.303 -4.157
C5 -0.082 -1.847 0.298 0.021 -3.219 7.970
C6 0.007 -1.985 1.778 -0.197 -1.190 -4.006
C7 -0.167 -0.911 2.555 0.516 -1.685 4.691
C8 -0.402 0.287 2.081 0.050 6.965 -3.669
C9 -0.379 0.496 0.580 -1.939 3.702 5.126
C10 -0.672 1.949 -0.062 3.607 -7.391 -0.426
C11 -1.469 2.739 0.552 -4.836 3.972 4.818
C12 -1.643 4.095 0.096 -4.114 -1.625 4.963
C13 -1.122 4.324 -1.047 3.154 2.934 -6.200
Cl14 -1.255 5.943 -1.852 -0.206 -0.792 0.639
C15 -0.269 3.446 -1.811 -1.265 0.387 1.758
C16 -0.042 2.232 -1.291 0.445 -1.684 0.436
C17 -0.413 -0.653 -0.071 0.539 2.909 -7.233
H18 2.595 -2.824 0.349 0.125 0.011 -1.350
H19 2.671 -4.369 -0.453 -0.435 2.283 -1.100
H20 3.411 -2.924 -1.225 2.967 1.069 -1.861
H21 -0.063 -3.782 0.186 0.161 -3.607 2.090
H22 -0.855 -3.040 -1.168 -0.184 -0.376 -0.503
H23 -0.004 -2.915 2.287 0.515 -1.033 -0.130
H24 -0.088 -1.102 3.673 -0.314 0.525 -1.417
H25 -0.479 1.257 2.699 0.105 -1.911 -0.774
H26 -2.145 2.476 1.506 2.023 0.228 -2.219
H27 -2.444 4.709 0.655 1.818 -0.637 -1.226
H28 0.177 3.716 -2.701 0.546 0.934 -1.673
H29 0.562 1.413 -1.754 -0.466 1.145 0.285
H30 -0.418 -0.541 -1.184 -0.509 -0.035 0.520

# CC(C)CC(=O)N=[N+]=[N-]

Energy above the relaxed shape: 1.290 eV

atom x y z Fx Fy Fz
C1 0.898 1.512 0.177 3.978 -2.573 4.514
C2 0.960 -0.034 -0.125 -0.508 2.758 3.632
C3 2.110 -0.558 0.701 -3.870 -2.119 1.670
C4 -0.395 -0.676 0.206 1.100 -1.127 1.221
C5 -1.510 -0.281 -0.681 0.270 1.692 -1.721
O6 -1.333 0.343 -1.736 -0.914 -1.423 1.880
N7 -2.819 -0.626 -0.156 4.109 -0.881 1.974
N8 -3.679 -0.384 -0.939 -2.463 0.914 -1.586
N9 -4.565 -0.135 -1.569 -1.054 0.153 -1.021
H10 0.196 1.943 -0.356 -3.179 2.469 -2.669
H11 0.650 1.645 1.328 0.381 -0.255 -2.202
H12 1.938 1.960 0.061 -1.477 -0.379 -0.157
H13 1.181 -0.159 -1.097 0.530 -0.435 -3.506
H14 1.898 -0.513 1.775 -0.037 0.271 -0.116
H15 2.254 -1.584 0.517 -0.186 -1.785 -0.251
H16 3.035 -0.234 0.553 3.575 2.477 -0.987
H17 -0.239 -1.781 0.064 -0.499 0.718 0.448
H18 -0.676 -0.464 1.282 0.244 -0.474 -1.124